## Electron affinities of radicals, computed (gas phase, 298.15 K, machine-learned potential, ±3 kJ/mol)

| radical | anion | electron affinity (kJ/mol) |
| --- | --- | --- |
| [O]C(=O)CCC(=O)CCc1ccccc1 | O=C([O-])CCC(=O)CCc1ccccc1 | 373.4 |
| O=C(O)[CH]CC(=O)CCc1ccccc1 | O=C(O)[CH-]CC(=O)CCc1ccccc1 | 223.7 |
| O=C(O)C[CH]C(=O)CCc1ccccc1 | O=C(O)C[CH-]C(=O)CCc1ccccc1 | 290.7 |
| O=C([CH]CO)C=CCC1CC1 | O=C(C=CCC1CC1)[CH-]CO | 223.4 |
| [O]CCC(=O)C=CCC1CC1 | O=C(C=CCC1CC1)CC[O-] | 228.2 |